Distorted molecules: calculated positions (Å) and forces (eV/Å, ±0.009); atoms in the order of the SMILES, hydrogens last

CC(=O)C[SiH2]C#N

Energy above the relaxed shape: 0.315 eV

Positions:
C1 1.661 -0.472 -1.704
C2 0.472 -0.661 -0.920
O3 -0.385 -1.487 -1.104
C4 0.155 0.377 0.189
Si5 -1.448 -0.080 1.059
C6 -1.713 1.188 2.374
N7 -1.878 1.983 3.193
H8 2.545 -0.532 -1.026
H9 1.707 0.513 -2.160
H10 1.691 -1.266 -2.488
H11 0.974 0.324 0.946
H12 0.170 1.343 -0.160
H13 -1.395 -1.375 1.656
H14 -2.612 0.055 0.115

Forces:
C1 2.099 -1.074 -1.049
C2 -2.341 1.960 1.873
O3 -0.106 -1.204 -0.530
C4 1.053 -2.850 1.464
Si5 -0.394 0.680 -1.562
C6 0.099 -0.478 -0.318
N7 -0.091 0.536 0.519
H8 -0.488 -0.081 -0.594
H9 -0.181 0.090 -0.009
H10 0.271 0.706 0.596
H11 -0.383 0.121 -0.383
H12 -0.007 2.326 -0.974
H13 0.038 -0.666 0.469
H14 0.434 -0.066 0.498

Bond to hydrogen, length, relaxed length, force on H away from its neighbour:
C1–H8 1.116 1.090 -0.743
C1–H9 1.086 1.090 0.078
C1–H10 1.116 1.086 -0.914
C4–H11 1.117 1.094 -0.546
C4–H12 1.027 1.093 2.518
Si5–H13 1.427 1.465 0.802
Si5–H14 1.505 1.465 -0.654

C=C[C@@H](OC/C=C/CF)c1ccc([N+](=O)[O-])cc1

Energy above the relaxed shape: 2.399 eV

Positions:
C1 -1.500 -2.986 0.576
C2 -1.524 -1.889 -0.114
C3 -0.460 -0.850 -0.248
O4 -0.031 -0.819 -1.586
C5 0.798 -1.714 -2.025
C6 2.219 -1.695 -1.574
C7 2.723 -0.616 -0.931
C8 4.120 -0.736 -0.544
F9 4.305 -0.563 0.891
C10 -0.927 0.363 0.194
C11 -1.253 1.474 -0.634
C12 -1.702 2.714 -0.199
C13 -1.868 2.831 1.175
N14 -2.373 4.150 1.754
O15 -2.515 4.260 2.910
O16 -2.579 5.034 0.909
C17 -1.551 1.886 2.115
C18 -1.081 0.584 1.587
H19 -0.535 -3.204 1.216
H20 -2.304 -3.727 0.627
H21 -2.443 -1.692 -0.696
H22 0.421 -1.294 0.387
H23 0.344 -2.771 -1.721
H24 0.742 -1.829 -3.094
H25 2.843 -2.586 -1.810
H26 2.100 0.172 -0.743
H27 4.694 -1.510 -0.820
H28 4.709 0.255 -0.965
H29 -1.096 1.328 -1.712
H30 -1.878 3.545 -0.809
H31 -1.743 2.032 3.166
H32 -0.914 -0.194 2.362

Forces:
C1 2.522 -2.286 2.720
C2 -1.931 1.160 -1.871
C3 3.098 -6.177 -0.139
O4 -2.288 4.645 0.311
C5 0.905 -6.457 -0.222
C6 0.107 0.767 0.201
C7 0.913 -4.502 -1.135
C8 1.056 7.543 1.838
F9 -0.427 -0.522 -1.291
C10 -1.622 6.143 3.132
C11 0.499 -0.696 -1.411
C12 0.393 -1.758 1.624
C13 -0.266 1.494 1.074
N14 0.693 -0.341 -4.641
O15 -0.427 0.205 3.272
O16 -0.004 -0.343 0.567
C17 0.583 -3.236 -1.696
C18 -0.822 1.713 1.193
H19 -2.018 0.219 -1.240
H20 0.303 0.461 -0.080
H21 0.540 0.122 0.181
H22 -1.280 1.197 -0.756
H23 1.102 1.285 -0.336
H24 -0.002 0.557 -0.664
H25 -0.570 0.782 0.249
H26 -0.982 2.131 0.662
H27 1.292 -3.196 -1.014
H28 -1.258 -2.298 0.836
H29 -0.082 0.114 0.528
H30 -0.293 0.787 -0.920
H31 0.168 0.048 -0.064
H32 0.099 0.442 -0.914

Bond to hydrogen, length, relaxed length, force on H away from its neighbour:
C1–H19 1.178 1.083 -2.367
C1–H20 1.095 1.081 -0.538
C2–H21 1.105 1.084 -0.522
C3–H22 1.173 1.095 -1.823
C5–H23 1.190 1.095 -1.648
C5–H24 1.077 1.090 0.600
C6–H25 1.113 1.087 -0.998
C7–H26 1.022 1.084 2.364
C8–H27 1.002 1.089 3.487
C8–H28 1.227 1.089 -2.746
C11–H29 1.099 1.078 -0.545
C12–H30 1.046 1.078 1.211
C17–H31 1.078 1.078 -0.086
C18–H32 1.111 1.082 -0.932